Computed positions (Å) and forces (eV/Å, ±0.009), a distorted molecule. Atoms in the order of the SMILES, hydrogens last

C[C@H]1CCC[C@@H]1C=[N+]=[N-]

Energy above the relaxed shape: 8.239 eV

atom x y z Fx Fy Fz
C1 -1.746 -0.795 -1.118 -1.705 -8.684 5.741
C2 -0.936 -0.120 -0.296 4.199 11.383 10.308
C3 -0.972 -0.311 1.426 -4.445 -1.004 -3.254
C4 0.151 0.355 2.033 1.195 -1.478 4.008
C5 1.044 0.911 1.098 7.090 -1.360 -5.748
C6 0.775 0.274 -0.278 -3.188 -4.183 -2.002
C7 1.119 0.877 -1.668 5.324 -18.127 5.390
N8 1.738 -0.084 -2.448 -0.823 0.683 -3.041
N9 2.064 -0.827 -3.334 -1.004 2.865 4.054
H10 -2.778 -0.823 -0.898 -0.932 0.052 -0.053
H11 -1.426 -0.595 -1.943 2.139 2.247 -10.284
H12 -1.219 -1.902 -0.969 -1.939 1.535 -0.560
H13 -1.325 1.157 -0.166 0.696 -2.884 -0.996
H14 -0.944 -1.380 1.417 0.022 -0.882 0.864
H15 -1.989 0.059 1.910 1.901 -0.994 -1.285
H16 0.730 -0.342 2.768 -1.082 1.171 -1.225
H17 -0.196 1.145 2.604 -0.791 1.384 1.662
H18 2.307 0.520 1.205 -3.541 1.403 0.199
H19 1.171 1.869 0.656 -0.500 2.036 1.685
H20 1.059 -0.814 -0.174 0.639 0.950 -0.792
H21 0.903 1.685 -1.879 -3.252 13.891 -4.673